## Reaction energies (computed, isolated molecules, 298.15 K, machine-learned potential, ±3 kJ/mol)

{"reaction": "CC(=O)C(O)C(O)C[N+](=O)[O-] + hydrogen cyanide, C#N = CC(O)(C#N)C(O)C(O)C[N+](=O)[O-]", "type": "addition of hydrogen cyanide to the carbonyl group", "reaction_enthalpy_kj_per_mol": -49.6, "gibbs_energy_of_reaction_kj_per_mol": 0.5}
{"reaction": "CC(=O)C(O)C(O)C[N+](=O)[O-] = CC(=O)C(O)C(=O)C[N+](=O)[O-] + hydrogen, [H][H]", "type": "loss of hydrogen from the alcohol", "reaction_enthalpy_kj_per_mol": 87.2, "gibbs_energy_of_reaction_kj_per_mol": 47.2}
{"reaction": "CC(=O)CC(O)C(O)CBr + hydroxylamine, NO = CC(CC(O)C(O)CBr)=NO + water, O", "type": "oxime formation", "reaction_enthalpy_kj_per_mol": -38.1, "gibbs_energy_of_reaction_kj_per_mol": -30.9}
{"reaction": "CC(=O)CC(O)C(O)CBr + chlorine, ClCl = CC(=O)C(Cl)C(O)C(O)CBr + hydrogen chloride, Cl", "type": "chlorination of a saturated carbon", "reaction_enthalpy_kj_per_mol": -104.5, "gibbs_energy_of_reaction_kj_per_mol": -98.0}
{"reaction": "CC(=O)CC(O)C(O)c1ccncc1 + chlorine, ClCl = CC(=O)C(Cl)C(O)C(O)c1ccncc1 + hydrogen chloride, Cl", "type": "chlorination of a saturated carbon", "reaction_enthalpy_kj_per_mol": -101.9, "gibbs_energy_of_reaction_kj_per_mol": -98.1}
{"reaction": "CC(=O)CC(O)C(O)c1ccncc1 + water, O = CC(O)(O)CC(O)C(O)c1ccncc1", "type": "hydration of the carbonyl group", "reaction_enthalpy_kj_per_mol": -19.0, "gibbs_energy_of_reaction_kj_per_mol": 33.7}
{"reaction": "CC(=O)CCC(O)C(C)O + hydrogen, [H][H] = CC(O)CCC(O)C(C)O", "type": "hydrogenation of the C=O bond", "reaction_enthalpy_kj_per_mol": -47.6, "gibbs_energy_of_reaction_kj_per_mol": -3.2}
{"reaction": "CC(=O)CCC(O)C(C)O = CC(=O)CC=CC(C)O + water, O", "type": "loss of water", "reaction_enthalpy_kj_per_mol": 58.1, "gibbs_energy_of_reaction_kj_per_mol": 10.5}
{"reaction": "CC(=O)CCC(O)C(O)C1CCC1 + hydrogen, [H][H] = CCC(C)C(O)C(O)CCC(C)=O", "type": "opening of the four-membered ring with hydrogen", "reaction_enthalpy_kj_per_mol": -129.0, "gibbs_energy_of_reaction_kj_per_mol": -99.4}
{"reaction": "CC(=O)CCC(O)C(O)C1CCC1 + methane, C = CC(=O)CCC(C)O + hydroxymethylcyclobutane, OCC1CCC1", "type": "exchange of groups with methane", "reaction_enthalpy_kj_per_mol": 38.6, "gibbs_energy_of_reaction_kj_per_mol": 26.6}
{"reaction": "CC(=O)NC(O)C(O)CC#N + water, O = acetic acid, CC(=O)O + N#CCC(O)C(N)O", "type": "hydrolysis of the C(=O)-N bond", "reaction_enthalpy_kj_per_mol": 21.7, "gibbs_energy_of_reaction_kj_per_mol": 12.7}
{"reaction": "CC(=O)NC(O)C(O)CC#N + methane, C = CC(=O)NC(C)O + N#CCCO", "type": "exchange of groups with methane", "reaction_enthalpy_kj_per_mol": 31.5, "gibbs_energy_of_reaction_kj_per_mol": 18.2}